# Geometry, calculated (gas phase, Å, at the energy minimum)

29
C15H13Cl
H 3.6257 -0.5651 4.4564
C -1.0991 -0.2064 0.3245
H -3.0607 -0.3451 -0.4217
C -0.6501 -0.0167 2.7784
C -1.6478 -0.3692 -2.0707
C 2.9896 -0.0967 3.7202
H -1.0810 -0.1247 3.7669
C -2.5512 -0.4682 -3.0544
C 1.6218 -0.3294 3.7057
H 1.1895 -0.9917 4.4441
C 3.5390 0.7567 2.7724
C 0.3607 -0.3958 -5.0938
C -0.8158 -0.4620 -4.8423
H -0.0467 -0.1756 0.0695
H -3.6061 -0.5060 -2.8043
C -1.4719 -0.1814 1.7218
H -2.5210 -0.3579 1.9314
C 0.7913 0.2636 2.7484
H -2.7638 0.2637 -5.0438
C 2.7386 1.3837 1.8277
H 0.7451 1.6553 1.1109
Cl 5.2436 1.0590 2.7826
H 1.3955 -0.3403 -5.3238
H -0.5933 -0.3318 -2.3211
H -2.6418 -1.4712 -4.9302
H 3.1812 2.0640 1.1152
C -2.0043 -0.3080 -0.6700
C -2.2385 -0.5406 -4.5230
C 1.3716 1.1376 1.8232

Structure: C#CC/C=C/C=C/C=C\c1ccc(Cl)cc1

29
C15H13Cl
C 4.0140 1.5123 1.2186
H 4.4084 -0.6155 3.5654
H 3.9433 2.4417 0.7107
C -1.8442 -0.7709 -0.5177
C 3.0168 -1.7031 2.3748
C -3.5526 0.3948 -1.8538
C -1.8645 2.5383 -2.3512
H -4.2141 -0.4396 -1.6617
C 0.7835 -2.3197 1.5883
H 5.1034 -1.3431 2.1423
H 0.8801 -3.2572 2.1235
C 4.2204 -0.8121 2.5069
H -2.5691 -1.5760 -0.4467
C 4.1106 0.4621 1.8018
C -3.1575 2.5264 -2.8637
H 0.0647 -0.1262 0.0917
H -0.4158 1.4893 -1.1999
H 3.0822 -2.6495 2.9009
C -4.0087 1.4592 -2.6207
C 1.9112 -1.4145 1.6760
H -1.1239 -2.8666 0.9253
C -0.6744 -0.9158 0.1342
C -0.3609 -2.0969 0.9044
H -1.2152 3.3769 -2.5548
C -1.4248 1.4696 -1.5869
C -2.2601 0.3768 -1.3204
H 1.8638 -0.4654 1.1571
H -5.0096 1.4637 -3.0255
Cl -3.7072 3.8609 -3.8188

Structure: C#CC/C=C/C=C\C=C\c1ccc(Cl)cc1

24
C8H14O2
H 1.7332 2.5754 0.8619
H 1.1866 -0.8851 -2.3467
H -0.3046 -0.0156 -2.6636
H -0.7366 -2.1217 -1.4528
C 0.9619 0.9224 -1.1947
H 2.0230 -0.3339 1.8965
C 1.5190 0.4058 1.2934
H 0.3209 -1.6148 -0.1360
H 2.8109 -0.0002 -0.4450
C -2.1264 -1.2108 0.5862
H 0.1517 1.5059 -0.7520
C -0.3329 -1.2566 -0.9285
O -1.4236 -0.5290 -0.3343
H 0.4611 0.5092 1.4877
H 1.4216 1.5537 -1.9585
C -3.2314 -0.3686 1.1515
H -3.8870 -0.0372 0.3494
H -2.8119 0.5183 1.6222
H -3.7907 -0.9472 1.8774
C 1.9746 0.6097 -0.1251
C 0.3824 -0.3177 -1.8713
O -1.8819 -2.3469 0.9020
H 3.2987 1.7387 1.2642
C 2.2816 1.6463 0.9163

Structure: CC(=O)OCCCC1CC1

22
C10H11N
N 2.1077 0.0108 -0.5212
C 0.2080 -1.3455 -1.1098
C -0.0477 0.8632 0.1327
H 0.9259 -2.6950 0.4729
C -1.1052 -3.0809 0.1379
H 2.4568 2.9468 1.0799
C 2.6736 1.0860 0.0302
H -2.0636 2.7312 0.0359
H -0.7453 -1.1388 -1.5957
C 0.7759 -0.0991 -0.4770
H -3.4457 1.5186 0.2056
C 0.0386 -2.4395 -0.0954
H -0.0288 2.7244 1.2001
H -2.0043 -2.8459 -0.4178
C -2.3837 1.7036 0.1440
H 0.9196 -1.6624 -1.8720
H -1.1706 -3.8612 0.8820
C 0.5709 1.9767 0.6992
C 1.9499 2.0988 0.6438
H -1.8772 -0.3194 0.2626
H 3.7537 1.1322 -0.0212
C -1.5083 0.6953 0.1831

Structure: C=CCc1ncccc1C=C